**Computed bond strengths of CN(C)C1CCC(=O)C(CN)C1 (gas phase, 298.15 K, ±2 kJ/mol)**

bond: radicals formed | bond dissociation enthalpy (kJ/mol)
C-C: CN(C)C1C[CH]C(=O)CC1 + [CH2]N | 314.6
C-N: methyl radical, [CH3] + C[N]C1CCC(=O)C(CN)C1 | 320.7
C-N: C[N]C + NCC1C[CH]CCC1=O | 324.1
C-N: [CH2]C1CC(N(C)C)CCC1=O + amino radical, [NH2] | 360.8
C-H: CN(C)C1CCC(=O)[C](CN)C1 + hydrogen atom, [H] | 374.7
C-H: CN(C)C1C[CH]C(=O)C(CN)C1 + hydrogen atom, [H] | 382.6
C-H: CN(C)[C]1CCC(=O)C(CN)C1 + hydrogen atom, [H] | 384.6
C-H: CN(C)C1CCC(=O)C([CH]N)C1 + hydrogen atom, [H] | 386.1
C-H: [CH2]N(C)C1CCC(=O)C(CN)C1 + hydrogen atom, [H] | 396.1
C-H: CN(C)C1[CH]C(CN)C(=O)CC1 + hydrogen atom, [H] | 408.2
C-H: CN(C)C1[CH]CC(=O)C(CN)C1 + hydrogen atom, [H] | 410.6
N-H: CN(C)C1CCC(=O)C(C[NH])C1 + hydrogen atom, [H] | 413.6